**Effects of one substituent (computed, gas phase, 298.15 K, from a machine-learned potential, ±0.5 kcal/mol)**

**Bond dissociation enthalpy**

substituent: molecule | product | bond dissociation enthalpy (kcal/mol)
- phenyl: CCNC(=O)Cc1ccccc1 | [CH2]C + [NH]C(=O)Cc1ccccc1 | 96.9
- cyano: CCNC(=O)CC#N | [CH2]C + N#CCC([NH])=O | 99.6
- nitrosooxy: CCNC(=O)CON=O | [CH2]C + [NH]C(=O)CON=O | 99.2
- cyclopropyl: CCNC(=O)CC1CC1 | [CH2]C + [NH]C(=O)CC1CC1 | 96.2
- fluoro: CCNC(=O)CF | [CH2]C + [NH]C(=O)CF | 100.1
- ethyl: CCCC(=O)NCC | CCCC([NH])=O + [CH2]C | 95.6
- benzyl: CCNC(=O)CCc1ccccc1 | [CH2]C + [NH]C(=O)CCc1ccccc1 | 96.8
- ethynyl: C#CCC(=O)NCC | C#CCC([NH])=O + [CH2]C | 98.6
- hydroxy: CCNC(=O)CO | [CH2]C + [NH]C(=O)CO | 96.8
- hydroxymethyl: CCNC(=O)CCO | [CH2]C + [NH]C(=O)CCO | 97.0
- dimethoxyphosphoryloxy: CCNC(=O)COP(=O)(OC)OC | [CH2]C + COP(=O)(OC)OCC([NH])=O | 98.7
- tert-butyl: CCNC(=O)CC(C)(C)C | [CH2]C + CC(C)(C)CC([NH])=O | 95.8
- vinyl: C=CCC(=O)NCC | C=CCC([NH])=O + [CH2]C | 96.3
- 4-fluorophenyl: CCNC(=O)Cc1ccc(F)cc1 | [CH2]C + [NH]C(=O)Cc1ccc(F)cc1 | 96.7
- carbamoyl: CCNC(=O)CC(N)=O | [CH2]C + [NH]C(=O)CC(N)=O | 98.3
- dimethylphosphoryl: CCNC(=O)CP(C)(C)=O | [CH2]C + CP(C)(=O)CC([NH])=O | 98.2
- methoxy: CCNC(=O)COC | [CH2]C + COCC([NH])=O | 99.2
- methylthio: CCNC(=O)CSC | [CH2]C + CSCC([NH])=O | 97.4
- chloro: CCNC(=O)CCl | [CH2]C + [NH]C(=O)CCl | 99.0
- methoxycarbonyl: CCNC(=O)CC(=O)OC | [CH2]C + COC(=O)CC([NH])=O | 98.4

- aminomethyl: NCc1cccc(OCc2ccccc2)c1 | NCc1cc[c]c(OCc2ccccc2)c1 + [H] | 113.7
- formyl: O=Cc1cccc(OCc2ccccc2)c1 | O=Cc1cc[c]c(OCc2ccccc2)c1 + [H] | 113.9
- cyclopropyl: c1ccc(COc2cccc(C3CC3)c2)cc1 | [c]1ccc(C2CC2)cc1OCc1ccccc1 + [H] | 113.6
- nitro: O=[N+]([O-])c1cccc(OCc2ccccc2)c1 | O=[N+]([O-])c1cc[c]c(OCc2ccccc2)c1 + [H] | 113.6
- H: c1ccc(COc2ccccc2)cc1 | [c]1ccccc1OCc1ccccc1 + [H] | 112.5
- fluoro: Fc1cccc(OCc2ccccc2)c1 | Fc1cc[c]c(OCc2ccccc2)c1 + [H] | 113.5
- methyl: Cc1cccc(OCc2ccccc2)c1 | Cc1cc[c]c(OCc2ccccc2)c1 + [H] | 112.9
- acetoxy: CC(=O)Oc1cccc(OCc2ccccc2)c1 | CC(=O)Oc1cc[c]c(OCc2ccccc2)c1 + [H] | 113.7
- isopropyl: CC(C)c1cccc(OCc2ccccc2)c1 | CC(C)c1cc[c]c(OCc2ccccc2)c1 + [H] | 112.8
- methylsulfonyl: CS(=O)(=O)c1cccc(OCc2ccccc2)c1 | CS(=O)(=O)c1cc[c]c(OCc2ccccc2)c1 + [H] | 114.9
- acetamido: CC(=O)Nc1cccc(OCc2ccccc2)c1 | CC(=O)Nc1cc[c]c(OCc2ccccc2)c1 + [H] | 114.9
- methoxycarbonyl: COC(=O)c1cccc(OCc2ccccc2)c1 | COC(=O)c1cc[c]c(OCc2ccccc2)c1 + [H] | 113.7
- carbamoyl: NC(=O)c1cccc(OCc2ccccc2)c1 | NC(=O)c1cc[c]c(OCc2ccccc2)c1 + [H] | 113.5
- chloro: Clc1cccc(OCc2ccccc2)c1 | Clc1cc[c]c(OCc2ccccc2)c1 + [H] | 113.3
- carboxy: O=C(O)c1cccc(OCc2ccccc2)c1 | O=C(O)c1cc[c]c(OCc2ccccc2)c1 + [H] | 113.2
- ethynyl: C#Cc1cccc(OCc2ccccc2)c1 | C#Cc1cc[c]c(OCc2ccccc2)c1 + [H] | 113.0
- methylthio: CSc1cccc(OCc2ccccc2)c1 | CSc1cc[c]c(OCc2ccccc2)c1 + [H] | 113.2
- amino: Nc1cccc(OCc2ccccc2)c1 | Nc1cc[c]c(OCc2ccccc2)c1 + [H] | 113.5
- trifluoromethyl: FC(F)(F)c1cccc(OCc2ccccc2)c1 | FC(F)(F)c1cc[c]c(OCc2ccccc2)c1 + [H] | 113.1
- tert-butyl: CC(C)(C)c1cccc(OCc2ccccc2)c1 | CC(C)(C)c1cc[c]c(OCc2ccccc2)c1 + [H] | 113.6

**Proton affinity**

substituent: molecule | product | proton affinity (kcal/mol)
- bromo: Sc1ccc(Br)nn1 | Sc1ccc(Br)[nH+]n1 | 215.0
- carbamoyl: NC(=O)c1ccc(S)nn1 | NC(=O)c1ccc(S)n[nH+]1 | 215.0
- nitro: O=[N+]([O-])c1ccc(S)nn1 | O=[N+]([O-])c1ccc(S)n[nH+]1 | 205.7
- methoxycarbonyl: COC(=O)c1ccc(S)nn1 | COC(=O)c1ccc(S)n[nH+]1 | 221.4
- benzyl: Sc1ccc(Cc2ccccc2)nn1 | Sc1ccc(Cc2ccccc2)[nH+]n1 | 228.8
- hydroxy: Oc1ccc(S)nn1 | Oc1ccc(S)n[nH+]1 | 215.7
- methylsulfonyl: CS(=O)(=O)c1ccc(S)nn1 | CS(=O)(=O)c1ccc(S)n[nH+]1 | 212.0
- cyclopropyl: Sc1ccc(C2CC2)nn1 | Sc1ccc(C2CC2)[nH+]n1 | 225.8
- trifluoromethyl: FC(F)(F)c1ccc(S)nn1 | FC(F)(F)c1ccc(S)n[nH+]1 | 209.4
- acetoxy: CC(=O)Oc1ccc(S)nn1 | CC(=O)Oc1ccc(S)n[nH+]1 | 222.8
- methoxy: COc1ccc(S)nn1 | COc1ccc(S)n[nH+]1 | 220.4
- acetamido: CC(=O)Nc1ccc(S)nn1 | CC(=O)Nc1ccc(S)n[nH+]1 | 226.3
- fluoro: Fc1ccc(S)nn1 | Fc1ccc(S)n[nH+]1 | 209.6
- carboxy: O=C(O)c1ccc(S)nn1 | O=C(O)c1ccc(S)n[nH+]1 | 214.4
- methylthio: CSc1ccc(S)nn1 | CSc1ccc(S)n[nH+]1 | 222.4
- dimethylamino: CN(C)c1ccc(S)nn1 | CN(C)c1ccc(S)n[nH+]1 | 232.5
- ethynyl: C#Cc1ccc(S)nn1 | C#Cc1ccc(S)n[nH+]1 | 219.9
- hydroxymethyl: OCc1ccc(S)nn1 | OCc1ccc(S)n[nH+]1 | 224.8
- acetyl: CC(=O)c1ccc(S)nn1 | CC(=O)c1ccc(S)n[nH+]1 | 217.1
- aminomethyl: NCc1ccc(S)nn1 | NCc1ccc(S)n[nH+]1 | 230.5